# Electron affinities of radicals, calculated (isolated molecules, 298.15 K, machine-learned potential, ±0.02 eV)

radical: anion, electron affinity (eV)
[S]C=Cc1ccccc1: [S-]C=Cc1ccccc1, 2.356
[S]C=Cc1ccc(Cl)cc1: [S-]C=Cc1ccc(Cl)cc1, 2.550